## Calculated bonds broken and formed (gas phase, 298.15 K, bond dissociation enthalpies in kJ/mol, machine-learned potential, ±2 kJ/mol)

CC(=O)NC(C)(N)C#N + methane (C) -> CCC(N)(C#N)NC(C)=O + hydrogen ([H][H])
Broken: C-H in CC(=O)NC(C)(N)C#N 437, C-H in methane (C) 438
Formed: C-C in CCC(N)(C#N)NC(C)=O 390, H-H in hydrogen ([H][H]) 435
ΔH = 875 - 825 = 50 kJ/mol

CC(=O)NCC(N)(C#N)N(C)C + methane (C) -> CCNC(C)=O + CN(C)C(N)C#N
Broken: C-C in CC(=O)NCC(N)(C#N)N(C)C 277, C-H in methane (C) 438
Formed: C-C in CCNC(C)=O 350, C-H in CN(C)C(N)C#N 341
ΔH = 715 - 691 = 24 kJ/mol

CC(=O)OC(N)(C#N)CP(C)C + chloromethane (CCl) -> methane (C) + CC(=O)OC(N)(C#N)CP(C)CCl
Broken: H-C in CC(=O)OC(N)(C#N)CP(C)C 415, C-Cl in chloromethane (CCl) 350
Formed: H-C in methane (C) 438, C-Cl in CC(=O)OC(N)(C#N)CP(C)CCl 345
ΔH = 765 - 783 = -18 kJ/mol